## Geometry and vibrations, calculated (isolated molecules, Å, at the energy minimum)

### C=C[C@H]1CO[C@H](Cl)C1, C6H9ClO

Harmonic vibrations (cm^-1): 53, 88, 111, 256, 305, 350, 379, 448, 609, 649, 677, 789, 878, 929, 943, 953, 978, 998, 1020, 1049, 1100, 1144, 1165, 1205, 1258, 1281, 1297, 1323, 1327, 1343, 1353, 1403, 1468, 1486, 1527, 1696, 3050, 3061, 3079, 3115, 3134, 3149, 3150, 3159, 3241
Zero-point energy: 88.6 kcal/mol
Entropy at 298.15 K (vibrations below 60 cm^-1 counted as 60): 375.5 J/(mol K)
Rotational constants (GHz): 3.447, 1.014, 0.916

17
C=C[C@H]1CO[C@H](Cl)C1
C 1.3223 -1.7983 1.5673
C 1.0857 -0.5988 1.0397
C -0.0632 -0.2837 0.1405
C -0.9828 0.8159 0.6993
O -1.3212 1.6829 -0.3976
C -0.8764 1.1219 -1.5725
Cl -2.1423 0.0168 -2.2954
C 0.3485 0.3113 -1.2109
H 2.1717 -1.9716 2.2115
H 0.6711 -2.6375 1.3626
H 1.7564 0.2260 1.2629
H -0.6461 -1.1873 -0.0352
H -0.4815 1.4280 1.4483
H -1.8964 0.4062 1.1262
H -0.7419 1.9013 -2.3128
H 0.6121 -0.4357 -1.9530
H 1.1841 1.0027 -1.0808

### C=C[C@H]1CO[C@@H](Cl)C1, C6H9ClO

Harmonic vibrations (cm^-1): 44, 96, 167, 273, 318, 346, 402, 414, 615, 682, 688, 802, 830, 935, 940, 967, 995, 999, 1029, 1032, 1084, 1130, 1158, 1235, 1258, 1264, 1302, 1316, 1327, 1332, 1348, 1401, 1466, 1490, 1520, 1694, 3051, 3071, 3083, 3140, 3142, 3145, 3149, 3165, 3238
Zero-point energy: 88.8 kcal/mol
Entropy at 298.15 K (vibrations below 60 cm^-1 counted as 60): 370.4 J/(mol K)
Rotational constants (GHz): 2.854, 1.190, 1.026

17
C=C[C@H]1CO[C@@H](Cl)C1
C -0.1646 1.1769 -2.4065
C -0.4821 0.7076 -1.2013
C 0.4803 0.0172 -0.2881
C 0.6916 0.8009 1.0241
O 0.6250 -0.1580 2.0845
C -0.2702 -1.1261 1.6928
Cl -1.9911 -0.5578 1.9447
C -0.0221 -1.3577 0.2125
H 0.8370 1.0711 -2.8028
H -0.8942 1.6769 -3.0263
H -1.4925 0.8258 -0.8221
H 1.4314 -0.1051 -0.8043
H 1.6605 1.2859 1.0898
H -0.0966 1.5433 1.1627
H -0.1676 -1.9884 2.3396
H -0.9067 -1.7054 -0.3120
H 0.7620 -2.1072 0.1128

### CN(C)c1cc(NC(=O)N[C@H]2C[C@H]3[C@@H]2C[C@H]3O)nc([Si](C)(C)C)c1, C17H28N4O2Si

Harmonic vibrations (cm^-1): 16, 21, 36, 39, 54, 59, 65, 71, 97, 102, 112, 122, 143, 149, 158, 164, 173, 181, 186, 193, 206, 214, 235, 243, 248, 253, 268, 297, 331, 344, 373, 388, 400, 438, 464, 524, 526, 538, 554, 584, 628, 633, 651, 672, 678, 693, 702, 706, 737, 744, 755, 768, 775, 776, 780, 822, 829, 838, 841, 863, 864, 875, 880, 904, 931, 957, 982, 1000, 1013, 1021, 1042, 1078, 1088, 1090, 1103, 1124, 1136, 1140, 1150, 1152, 1189, 1205, 1211, 1223, 1237, 1242, 1258, 1265, 1284, 1286, 1287, 1289, 1293, 1299, 1307, 1310, 1333, 1334, 1386, 1418, 1425, 1434, 1451, 1455, 1459, 1460, 1467, 1467, 1470, 1477, 1482, 1490, 1491, 1496, 1504, 1520, 1528, 1551, 1583, 1611, 1645, 1758, 3000, 3008, 3025, 3026, 3026, 3045, 3053, 3069, 3082, 3088, 3091, 3105, 3108, 3108, 3109, 3111, 3112, 3113, 3116, 3128, 3141, 3145, 3151, 3214, 3220, 3431, 3642, 3832
Zero-point energy: 274.7 kcal/mol
Entropy at 298.15 K (vibrations below 60 cm^-1 counted as 60): 750.4 J/(mol K)
Rotational constants (GHz): 0.344, 0.118, 0.093

52
CN(C)c1cc(NC(=O)N[C@H]2C[C@H]3[C@@H]2C[C@H]3O)nc([Si](C)(C)C)c1
C -2.5694 0.2268 5.2276
N -1.1991 -0.0116 4.8288
C -0.3643 -0.8023 5.7100
C -0.8727 0.0777 3.5023
C -1.7625 0.5937 2.5606
C -1.3619 0.6965 1.2225
N -2.2743 1.2186 0.3188
C -2.1927 1.4374 -1.0612
O -3.1662 1.8810 -1.6497
N -1.0147 1.1449 -1.6449
C -0.8567 1.2907 -3.0690
C 0.5370 0.7801 -3.5071
C -0.0966 -0.5103 -4.0859
C -1.5045 0.1624 -3.8894
C -1.5243 0.4724 -5.4066
C -0.3356 -0.4942 -5.6006
O 0.7072 -0.1647 -6.4837
N -0.1663 0.3157 0.7811
C 0.7003 -0.2062 1.6849
Si 2.3462 -0.7205 0.9297
C 3.4330 -1.4622 2.2553
C 2.0001 -1.9686 -0.4136
C 3.1484 0.7974 0.1987
C 0.3916 -0.3433 3.0235
H -3.2657 -0.4846 4.7712
H -2.6409 0.1392 6.3073
H -2.8783 1.2347 4.9532
H 0.6524 -0.4140 5.7304
H -0.7635 -0.7375 6.7175
H -0.3275 -1.8558 5.4159
H -2.7545 0.9170 2.8358
H -3.1767 1.4803 0.6756
H -0.2993 0.7434 -1.0462
H -1.1424 2.2982 -3.3726
H 1.0346 1.4172 -4.2392
H 1.2315 0.6221 -2.6835
H 0.2143 -1.4437 -3.6242
H -2.3714 -0.3358 -3.4686
H -2.4329 0.2288 -5.9503
H -1.2620 1.5118 -5.6156
H -0.6931 -1.4714 -5.9208
H 1.0354 0.7050 -6.2461
H 3.6412 -0.7426 3.0486
H 4.3900 -1.7750 1.8346
H 2.9682 -2.3403 2.7063
H 1.3045 -1.5596 -1.1482
H 1.5537 -2.8752 -0.0035
H 2.9169 -2.2488 -0.9351
H 3.3979 1.5232 0.9735
H 4.0670 0.5386 -0.3307
H 2.4761 1.2855 -0.5083
H 1.1225 -0.7721 3.6909

### CN(C)c1cc(NC(=O)N[C@H]2C[C@H]3[C@@H]2C[C@@H]3O)nc([Si](C)(C)C)c1, C17H28N4O2Si

Harmonic vibrations (cm^-1): 12, 24, 26, 33, 57, 60, 61, 97, 101, 105, 121, 137, 142, 148, 152, 164, 174, 180, 182, 192, 200, 218, 235, 245, 252, 254, 270, 304, 331, 333, 348, 365, 401, 431, 455, 495, 530, 537, 553, 585, 633, 637, 661, 677, 689, 699, 702, 707, 724, 746, 766, 776, 778, 788, 816, 823, 838, 842, 854, 864, 864, 867, 879, 905, 930, 945, 979, 984, 1016, 1020, 1021, 1057, 1075, 1089, 1119, 1138, 1140, 1148, 1151, 1182, 1189, 1198, 1215, 1219, 1232, 1241, 1252, 1258, 1271, 1284, 1286, 1288, 1293, 1293, 1302, 1312, 1332, 1334, 1413, 1418, 1423, 1425, 1451, 1456, 1460, 1460, 1467, 1468, 1470, 1475, 1477, 1478, 1491, 1496, 1504, 1520, 1529, 1551, 1592, 1619, 1646, 1755, 2999, 3000, 3008, 3025, 3026, 3027, 3045, 3053, 3060, 3082, 3089, 3108, 3109, 3110, 3110, 3112, 3113, 3114, 3136, 3140, 3144, 3150, 3154, 3213, 3220, 3436, 3641, 3836
Zero-point energy: 274.7 kcal/mol
Entropy at 298.15 K (vibrations below 60 cm^-1 counted as 60): 748.2 J/(mol K)
Rotational constants (GHz): 0.357, 0.105, 0.085

52
CN(C)c1cc(NC(=O)N[C@H]2C[C@H]3[C@@H]2C[C@@H]3O)nc([Si](C)(C)C)c1
C 1.1708 5.7885 0.1527
N 0.3364 4.9083 0.9452
C -0.0376 5.3437 2.2734
C 0.3267 3.5685 0.6636
C -0.2299 2.6376 1.5395
C -0.2477 1.2836 1.1811
N -0.8168 0.3931 2.0776
C -1.0287 -0.9901 2.0160
O -1.5932 -1.5360 2.9524
N -0.5853 -1.6108 0.9062
C -0.7677 -3.0232 0.6890
C -0.2084 -4.0165 1.7403
C -1.5318 -4.7920 1.6776
C -2.1893 -3.6315 0.8622
C -2.5750 -4.6241 -0.2458
C -1.6893 -5.6955 0.4378
O -2.3190 -6.9201 0.7545
N 0.2536 0.8170 0.0410
C 0.8163 1.7117 -0.8101
Si 1.5194 0.9251 -2.3691
C 2.8423 -0.2845 -1.8520
C 0.1379 0.0267 -3.2437
C 2.2391 2.2536 -3.4676
C 0.8756 3.0643 -0.5404
H 1.0478 6.8043 0.5154
H 0.8685 5.7701 -0.8931
H 2.2307 5.5224 0.2116
H 0.0029 6.4279 2.3120
H 0.6250 4.9400 3.0461
H -1.0585 5.0400 2.5025
H -0.6527 2.9334 2.4872
H -1.1823 0.7744 2.9329
H -0.1427 -1.0131 0.2154
H -0.3809 -3.2221 -0.3118
H -0.0900 -3.5211 2.6998
H 0.7039 -4.5525 1.4766
H -1.9579 -5.2028 2.5872
H -2.9346 -2.9630 1.2770
H -2.3471 -4.3507 -1.2771
H -3.6202 -4.9212 -0.1661
H -0.7386 -5.8763 -0.0752
H -2.4856 -7.3932 -0.0632
H 3.6671 0.2258 -1.3533
H 3.2462 -0.8193 -2.7132
H 2.4366 -1.0194 -1.1554
H -0.3528 -0.6723 -2.5648
H 0.5162 -0.5383 -4.0972
H -0.6185 0.7233 -3.6072
H 1.4781 2.9713 -3.7775
H 2.6625 1.8107 -4.3707
H 3.0373 2.8004 -2.9635
H 1.3413 3.7236 -1.2559

### CC(C)OB(O)[C@]1(N)CC[C@H](S(C)(=O)=O)C1, C9H20BNO4S

Harmonic vibrations (cm^-1): 24, 44, 62, 74, 103, 118, 138, 178, 204, 213, 227, 228, 239, 243, 256, 273, 285, 332, 359, 375, 404, 412, 436, 470, 484, 511, 519, 630, 669, 687, 707, 760, 769, 793, 822, 861, 885, 916, 936, 943, 951, 955, 966, 970, 984, 1022, 1038, 1046, 1104, 1113, 1136, 1157, 1158, 1177, 1187, 1210, 1212, 1245, 1268, 1303, 1312, 1330, 1346, 1348, 1358, 1364, 1379, 1380, 1386, 1412, 1421, 1443, 1460, 1464, 1487, 1490, 1491, 1494, 1503, 1503, 1517, 1665, 3038, 3042, 3061, 3062, 3063, 3066, 3069, 3091, 3109, 3110, 3116, 3123, 3124, 3128, 3132, 3168, 3184, 3474, 3547, 3695
Zero-point energy: 192.6 kcal/mol
Entropy at 298.15 K (vibrations below 60 cm^-1 counted as 60): 561.6 J/(mol K)
Rotational constants (GHz): 0.981, 0.258, 0.232

36
CC(C)OB(O)[C@]1(N)CC[C@H](S(C)(=O)=O)C1
C -0.4836 -1.6434 -4.3228
C -0.5697 -0.4457 -3.4032
C 0.0498 0.7959 -4.0108
O 0.1363 -0.7861 -2.2002
B -0.1892 -0.1991 -1.0190
O -1.1993 0.7107 -0.9719
C 0.6392 -0.6290 0.2740
N 1.7400 -1.5872 0.0264
C -0.2848 -1.2702 1.3337
C 0.3241 -0.8760 2.6765
C 0.8103 0.5576 2.4626
S -0.4468 1.8065 2.6675
C -1.0686 1.5983 4.3066
O -1.5350 1.5269 1.7572
O 0.1926 3.0881 2.6000
C 1.2644 0.6028 0.9885
H -1.0167 -1.4460 -5.2521
H 0.5582 -1.8598 -4.5586
H -0.9210 -2.5213 -3.8511
H -1.6107 -0.2435 -3.1472
H -0.4556 1.0546 -4.9410
H 1.1033 0.6177 -4.2267
H -0.0354 1.6382 -3.3271
H -1.3715 1.0623 -0.0871
H 2.4149 -1.1515 -0.5930
H 1.3713 -2.3618 -0.5151
H -1.2992 -0.8822 1.2565
H -0.3237 -2.3507 1.2011
H -0.3572 -0.9928 3.5183
H 1.2047 -1.4878 2.8714
H 1.5975 0.8590 3.1531
H -0.2415 1.6614 5.0086
H -1.7536 2.4292 4.4585
H -1.5952 0.6534 4.3898
H 1.0024 1.5533 0.5223
H 2.3494 0.5182 0.9543